Computed positions (bohr) and forces (hartree/bohr, ±0.00018), distorted molecules. Atoms in the order of the SMILES, hydrogens last

C=C(C)c1ccc(-c2ccccc2)cc1:

Energy above the relaxed shape: 0.0172 hartree

Positions:
C1 -0.520 8.409 -0.556
C2 0.469 6.697 1.064
C3 1.728 7.591 3.460
C4 0.210 3.938 0.532
C5 -1.738 3.044 -0.855
C6 -1.962 0.447 -1.363
C7 -0.135 -1.300 -0.373
C8 -0.301 -4.077 -0.846
C9 -2.735 -5.190 -0.890
C10 -2.874 -7.793 -1.373
C11 -0.744 -9.232 -1.820
C12 1.655 -8.012 -1.654
C13 1.808 -5.474 -1.176
C14 1.767 -0.347 1.154
C15 1.965 2.324 1.594
H16 -1.349 7.821 -2.256
H17 -0.410 10.466 -0.224
H18 1.015 6.683 5.096
H19 3.743 7.030 3.375
H20 1.640 9.667 3.727
H21 -3.230 4.265 -1.565
H22 -3.408 -0.345 -2.534
H23 -4.357 -4.102 -0.545
H24 -4.758 -8.683 -1.500
H25 -0.870 -11.219 -2.185
H26 3.353 -9.127 -2.010
H27 3.607 -4.575 -1.175
H28 3.111 -1.598 2.058
H29 3.494 2.975 2.822

Forces:
C1 0.0172 0.0106 0.0259
C2 -0.0171 0.0201 -0.0068
C3 0.0242 0.0061 -0.0175
C4 0.0332 0.0394 0.0323
C5 -0.0401 -0.0390 -0.0305
C6 0.0298 -0.0077 0.0149
C7 -0.0137 0.0096 -0.0054
C8 -0.0548 0.0389 0.0103
C9 0.0424 -0.0264 -0.0085
C10 -0.0285 0.0044 -0.0033
C11 0.0292 0.0206 0.0089
C12 -0.0164 -0.0377 -0.0100
C13 0.0216 -0.0148 -0.0062
C14 0.0070 0.0345 0.0060
C15 0.0063 -0.0469 0.0016
H16 -0.0106 -0.0058 -0.0214
H17 -0.0001 -0.0157 0.0004
H18 -0.0116 -0.0092 0.0161
H19 -0.0067 0.0067 0.0019
H20 -0.0012 -0.0138 -0.0056
H21 0.0058 0.0006 0.0017
H22 -0.0089 0.0035 -0.0043
H23 -0.0182 0.0116 0.0035
H24 0.0125 0.0049 0.0029
H25 -0.0003 -0.0050 -0.0022
H26 -0.0044 0.0044 0.0024
H27 0.0114 0.0057 0.0010
H28 -0.0006 0.0000 -0.0015
H29 -0.0077 0.0004 -0.0066

N=C(Cc1ccc(C(F)(F)F)cc1)OCBr:

Energy above the relaxed shape: 0.3597 hartree

Positions:
N1 1.250 -4.016 -1.898
C2 3.031 -2.774 -1.396
C3 3.633 0.079 -0.399
C4 1.069 1.336 0.324
C5 -0.264 0.673 2.571
C6 -3.000 1.487 3.169
C7 -3.684 2.955 1.508
C8 -6.427 4.326 1.921
F9 -6.716 5.510 4.134
F10 -8.429 2.706 1.346
F11 -7.089 6.537 0.202
C12 -2.910 3.513 -0.873
C13 -0.270 2.517 -1.491
O14 5.100 -4.195 -1.671
C15 5.519 -6.269 -3.058
Br16 5.267 -8.621 0.190
H17 -0.320 -2.874 -1.480
H18 4.505 -0.278 2.032
H19 4.628 0.937 -1.286
H20 0.586 -0.476 4.083
H21 -3.764 1.622 5.401
H22 -3.289 4.926 -2.590
H23 0.412 2.882 -3.093
H24 7.536 -6.526 -3.563
H25 3.777 -6.267 -4.010

Forces:
N1 -0.1850 -0.0154 -0.0107
C2 0.1260 0.0579 0.0181
C3 -0.2447 -0.2377 0.2964
C4 0.0050 -0.0513 0.0244
C5 -0.0337 -0.0037 0.0318
C6 0.1479 -0.1091 0.1689
C7 -0.1855 0.1695 -0.1273
C8 -0.0367 0.0419 -0.0420
F9 0.0016 -0.0310 -0.0055
F10 0.0392 0.0239 0.0249
F11 0.0326 -0.0585 0.0287
C12 0.1263 0.0016 -0.0956
C13 -0.1378 0.0187 0.1223
O14 0.1175 0.0901 0.0211
C15 -0.0087 -0.0084 0.0676
Br16 0.0016 -0.0167 -0.0225
H17 0.0039 -0.0205 -0.0127
H18 -0.0132 0.0073 -0.0821
H19 0.2223 0.1860 -0.1981
H20 0.0029 0.0062 -0.0125
H21 0.0205 -0.0153 -0.0711
H22 -0.0198 -0.0317 0.0563
H23 0.0544 0.0301 -0.1308
H24 -0.0240 0.0034 -0.0078
H25 -0.0127 -0.0372 -0.0415